Computed interaction energies (isolated molecules, molecules kept rigid in the shapes that they have in contact, zero with the same shapes far apart, ±0.004 eV)

**CN and [SiH4], N···Si**

distance (Å)  energy (eV)
2.60          -0.075
2.80          -0.133
3.00          -0.147
3.20          -0.139
3.40          -0.122
3.70          -0.092
4.00          -0.067
4.50          -0.038
5.00          -0.021
6.00          -0.008
7.00          -0.003
9.00          -0.001

**C[C@@H](F)N(C)C and CS, C···S**

distance (Å)  energy (eV)
3.51          -0.072
3.71          -0.134
3.91          -0.148
4.11          -0.140
4.31          -0.123
4.61          -0.094
4.91          -0.069
5.41          -0.040
5.91          -0.024
6.91          -0.009
7.91          -0.004
9.91          -0.001

**Cl and C=O, Cl···O**

distance (Å)  energy (eV)
2.74          -0.065
2.94          -0.214
3.14          -0.247
3.34          -0.229
3.54          -0.195
3.84          -0.143
4.14          -0.102
4.64          -0.058
5.14          -0.035
6.14          -0.015
7.14          -0.007
9.14          -0.002

**N#C/C=C/O and CN, H···N**

distance (Å)  energy (eV)
1.35          -0.226
1.55          -0.546
1.75          -0.615
1.95          -0.578
2.15          -0.504
2.45          -0.387
2.75          -0.290
3.25          -0.181
3.75          -0.119
4.75          -0.057
5.75          -0.030
7.75          -0.013

**C[C@@H](Cl)CN and CN(C)C, Cl···C**

distance (Å)  energy (eV)
3.49          -0.102
3.69          -0.177
3.89          -0.195
4.09          -0.184
4.29          -0.162
4.59          -0.124
4.89          -0.090
5.39          -0.052
5.89          -0.030
6.89          -0.011
7.89          -0.004
9.89          -0.001

**C1CNOC1 and CC#N, O···C**

distance (Å)  energy (eV)
2.62          -0.179
2.82          -0.276
3.02          -0.299
3.22          -0.285
3.42          -0.256
3.72          -0.207
4.02          -0.163
4.52          -0.109
5.02          -0.075
6.02          -0.039
7.02          -0.023
9.02          -0.010